# Calculated conformers (gas phase, atoms numbered as in the SMILES, hydrogens last, ±0.1 kcal/mol)

## C#Cc1c(S)cccc1CCC[C@]12CC[C@H](C#C)C[C@@H]1NCNC2

conformer: shape | ΔE (kcal/mol)
- 1: C3-C4-S5-H26 0°; C8-C9-C10-C11 99°; C9-C10-C11-C12 176°; C10-C11-C12-C13 -178°; C11-C12-C13-C14 -58°; C12 on C13 axial; C24 on C13 equatorial; C17 on C16 equatorial; N21 on C20 equatorial; C12 on C13 axial; C14 on C13 equatorial; C19 on C20 equatorial | 0.00
- 2: C3-C4-S5-H26 1°; C8-C9-C10-C11 -97°; C9-C10-C11-C12 177°; C10-C11-C12-C13 92°; C11-C12-C13-C14 -61°; C12 on C13 axial; C24 on C13 equatorial; C17 on C16 equatorial; N21 on C20 equatorial; C12 on C13 axial; C14 on C13 equatorial; C19 on C20 equatorial | 1.73
- 3: C3-C4-S5-H26 4°; C8-C9-C10-C11 72°; C9-C10-C11-C12 67°; C10-C11-C12-C13 -161°; C11-C12-C13-C14 180°; C12 on C13 axial; C24 on C13 equatorial; C17 on C16 equatorial; N21 on C20 equatorial; C12 on C13 axial; C14 on C13 equatorial; C19 on C20 equatorial | 1.91
- 4: C3-C4-S5-H26 0°; C8-C9-C10-C11 -8°; C9-C10-C11-C12 -179°; C10-C11-C12-C13 -175°; C11-C12-C13-C14 -171°; C12 on C13 axial; C24 on C13 equatorial; C17 on C16 equatorial; N21 on C20 equatorial; C12 on C13 axial; C14 on C13 equatorial; C19 on C20 equatorial | 2.43
- 5: C3-C4-S5-H26 0°; C8-C9-C10-C11 6°; C9-C10-C11-C12 173°; C10-C11-C12-C13 66°; C11-C12-C13-C14 -87°; C12 on C13 axial; C24 on C13 equatorial; C17 on C16 equatorial; N21 on C20 equatorial; C12 on C13 axial; C14 on C13 equatorial; C19 on C20 equatorial | 2.90

## C#Cc1c(S)cccc1CCC[C@]12CC[C@@H](C#C)C[C@@H]1NCNC2

- 1: C3-C4-S5-H26 -3°; C8-C9-C10-C11 -35°; C9-C10-C11-C12 -53°; C10-C11-C12-C13 -65°; C11-C12-C13-C14 -44°; C12 on C13 axial; C24 on C13 equatorial; C17 on C16 axial; N21 on C20 equatorial; C12 on C13 axial; C14 on C13 equatorial; C19 on C20 equatorial | 0.00
- 2: C3-C4-S5-H26 -1°; C8-C9-C10-C11 -103°; C9-C10-C11-C12 66°; C10-C11-C12-C13 -160°; C11-C12-C13-C14 -177°; C12 on C13 axial; C24 on C13 equatorial; C17 on C16 axial; N21 on C20 equatorial; C12 on C13 axial; C14 on C13 equatorial; C19 on C20 equatorial | 0.33
- 3: C3-C4-S5-H26 -179°; C8-C9-C10-C11 -3°; C9-C10-C11-C12 -179°; C10-C11-C12-C13 175°; C11-C12-C13-C14 -66°; C12 on C13 axial; C24 on C13 equatorial; C17 on C16 axial; N21 on C20 equatorial; C12 on C13 axial; C14 on C13 equatorial; C19 on C20 equatorial | 0.48
- 4: C3-C4-S5-H26 -2°; C8-C9-C10-C11 -100°; C9-C10-C11-C12 63°; C10-C11-C12-C13 175°; C11-C12-C13-C14 -72°; C12 on C13 axial; C24 on C13 equatorial; C17 on C16 axial; N21 on C20 equatorial; C12 on C13 axial; C14 on C13 equatorial; C19 on C20 equatorial | 0.56
- 5: C3-C4-S5-H26 0°; C8-C9-C10-C11 100°; C9-C10-C11-C12 175°; C10-C11-C12-C13 -173°; C11-C12-C13-C14 -171°; C12 on C13 axial; C24 on C13 equatorial; C17 on C16 axial; N21 on C20 equatorial; C12 on C13 axial; C14 on C13 equatorial; C19 on C20 equatorial | 1.28

## CN(C)c1ccc(C2CC2)cc1

- 1: C1-N2-C4-C5 -20°; C6-C7-C8-C9 35° | 0.00
- 2: C1-N2-C4-C5 18°; C6-C7-C8-C9 -59° | 0.55

## CC(C)c1ccccc1NS(=O)(=O)c1ccccc1

- 1: C1-C2-C4-C5 -94°; C8-C9-N10-S11 -73°; C9-N10-S11-O12 -174°; N10-S11-C14-C15 -98° | 0.00
- 2: C1-C2-C4-C5 -63°; C8-C9-N10-S11 -93°; C9-N10-S11-O12 -58°; N10-S11-C14-C15 -90° | 1.07
- 3: C1-C2-C4-C5 -28°; C8-C9-N10-S11 -53°; C9-N10-S11-O12 -175°; N10-S11-C14-C15 -102° | 1.30
- 4: C1-C2-C4-C5 120°; C8-C9-N10-S11 -57°; C9-N10-S11-O12 -173°; N10-S11-C14-C15 76° | 2.37
- 5: C1-C2-C4-C5 -65°; C8-C9-N10-S11 -94°; C9-N10-S11-O12 -32°; N10-S11-C14-C15 -102° | 2.81

## CCOc1cnc(CCl)nn1

- 1: C1-C2-O3-C4 179°; C2-O3-C4-C5 -180°; N6-C7-C8-Cl9 -75° | 0.00
- 2: C1-C2-O3-C4 -81°; C2-O3-C4-C5 180°; N6-C7-C8-Cl9 75° | 0.42
- 3: C1-C2-O3-C4 179°; C2-O3-C4-C5 1°; N6-C7-C8-Cl9 -82° | 5.00

## CC(C)(C)S[C@H]1CC[C@H]1C(=O)Nc1ccc(F)c(Cl)c1

- 1: C1-C2-S5-C6 173°; C2-S5-C6-C7 169°; C8-C9-C10-O11 -66°; C9-C10-N12-C13 178°; C10-N12-C13-C14 -4° | 0.00
- 2: C1-C2-S5-C6 -55°; C2-S5-C6-C7 101°; C8-C9-C10-O11 -14°; C9-C10-N12-C13 -174°; C10-N12-C13-C14 -25° | 0.58
- 3: C1-C2-S5-C6 68°; C2-S5-C6-C7 93°; C8-C9-C10-O11 -7°; C9-C10-N12-C13 -172°; C10-N12-C13-C14 162° | 0.62
- 4: C1-C2-S5-C6 50°; C2-S5-C6-C7 160°; C8-C9-C10-O11 -160°; C9-C10-N12-C13 174°; C10-N12-C13-C14 -5° | 2.13